## Tautomers, computed (gas phase, 298.15 K, from a machine-learned potential, ±1.5 kJ/mol)

tautomer A: tautomer B | ΔH (A to B) (kJ/mol) | ΔG (A to B) (kJ/mol) | B at equilibrium (%)
COc1cnsc1C(=N)O: COc1cnsc1C(N)=O | -51.9 | -53.5 | >99
COc1c[nH]sc1=N: COc1cnsc1N | -66.0 | -67.9 | >99
COC1C=NSC1=N: COc1cnsc1N | -66.7 | -67.2 | >99